## Calculated bond strengths (gas phase, 298.15 K, ±0.02 eV)

### C=CC(OC(=O)Cc1ccco1)C(=C)C

{"bond": "C-H", "radicals_formed": "C=CC(OC(=O)Cc1[c]cco1)C(=C)C + [H]", "bond_dissociation_enthalpy_ev": 5.208}
{"bond": "C-H", "radicals_formed": "C=CC(OC(=O)Cc1cc[c]o1)C(=C)C + [H]", "bond_dissociation_enthalpy_ev": 5.205}
{"bond": "C-H", "radicals_formed": "C=CC(OC(=O)Cc1c[c]co1)C(=C)C + [H]", "bond_dissociation_enthalpy_ev": 5.201}
{"bond": "C-H", "radicals_formed": "[CH]=C(C)C(C=C)OC(=O)Cc1ccco1 + [H]", "bond_dissociation_enthalpy_ev": 4.864}
{"bond": "C-H", "radicals_formed": "[CH]=CC(OC(=O)Cc1ccco1)C(=C)C + [H]", "bond_dissociation_enthalpy_ev": 4.843}
{"bond": "C-H", "radicals_formed": "C=[C]C(OC(=O)Cc1ccco1)C(=C)C + [H]", "bond_dissociation_enthalpy_ev": 4.763}
{"bond": "C-C", "radicals_formed": "[CH2]C(=O)OC(C=C)C(=C)C + [c]1ccco1", "bond_dissociation_enthalpy_ev": 4.658}
{"bond": "C-C", "radicals_formed": "C=[C]C(C=C)OC(=O)Cc1ccco1 + [CH3]", "bond_dissociation_enthalpy_ev": 4.415}
{"bond": "C-O", "radicals_formed": "C=CC([O])C(=C)C + O=[C]Cc1ccco1", "bond_dissociation_enthalpy_ev": 4.408}
{"bond": "C-H", "radicals_formed": "[CH2]C(=C)C(C=C)OC(=O)Cc1ccco1 + [H]", "bond_dissociation_enthalpy_ev": 3.885}
{"bond": "C-C", "radicals_formed": "[CH]=C + C=C(C)[CH]OC(=O)Cc1ccco1", "bond_dissociation_enthalpy_ev": 3.751}
{"bond": "C-C", "radicals_formed": "C=C[CH]OC(=O)Cc1ccco1 + C=[C]C", "bond_dissociation_enthalpy_ev": 3.599}
{"bond": "C-H", "radicals_formed": "C=CC(OC(=O)[CH]c1ccco1)C(=C)C + [H]", "bond_dissociation_enthalpy_ev": 3.449}
{"bond": "C-H", "radicals_formed": "C=C[C](OC(=O)Cc1ccco1)C(=C)C + [H]", "bond_dissociation_enthalpy_ev": 3.432}
{"bond": "C-C", "radicals_formed": "C=CC(O[C]=O)C(=C)C + [CH2]c1ccco1", "bond_dissociation_enthalpy_ev": 3.329}
{"bond": "C-O", "radicals_formed": "C=C[CH]C(=C)C + [O]C(=O)Cc1ccco1", "bond_dissociation_enthalpy_ev": 2.883}

### C=CC(OC(=O)Cc1ccco1)P(C)C

{"bond": "C-H", "radicals_formed": "C=CC(OC(=O)Cc1[c]cco1)P(C)C + [H]", "bond_dissociation_enthalpy_ev": 5.217}
{"bond": "C-H", "radicals_formed": "C=CC(OC(=O)Cc1cc[c]o1)P(C)C + [H]", "bond_dissociation_enthalpy_ev": 5.207}
{"bond": "C-H", "radicals_formed": "C=CC(OC(=O)Cc1c[c]co1)P(C)C + [H]", "bond_dissociation_enthalpy_ev": 5.205}
{"bond": "C-H", "radicals_formed": "[CH]=CC(OC(=O)Cc1ccco1)P(C)C + [H]", "bond_dissociation_enthalpy_ev": 4.861}
{"bond": "C-H", "radicals_formed": "C=[C]C(OC(=O)Cc1ccco1)P(C)C + [H]", "bond_dissociation_enthalpy_ev": 4.745}
{"bond": "C-C", "radicals_formed": "[CH2]C(=O)OC(C=C)P(C)C + [c]1ccco1", "bond_dissociation_enthalpy_ev": 4.701}
{"bond": "C-H", "radicals_formed": "[CH2]P(C)C(C=C)OC(=O)Cc1ccco1 + [H]", "bond_dissociation_enthalpy_ev": 4.257}
{"bond": "C-C", "radicals_formed": "[CH]=C + CP(C)[CH]OC(=O)Cc1ccco1", "bond_dissociation_enthalpy_ev": 4.237}
{"bond": "C-O", "radicals_formed": "C=CC([O])P(C)C + O=[C]Cc1ccco1", "bond_dissociation_enthalpy_ev": 3.968}
{"bond": "C-H", "radicals_formed": "C=C[C](OC(=O)Cc1ccco1)P(C)C + [H]", "bond_dissociation_enthalpy_ev": 3.673}
{"bond": "C-H", "radicals_formed": "C=CC(OC(=O)[CH]c1ccco1)P(C)C + [H]", "bond_dissociation_enthalpy_ev": 3.482}
{"bond": "C-C", "radicals_formed": "C=CC(O[C]=O)P(C)C + [CH2]c1ccco1", "bond_dissociation_enthalpy_ev": 3.364}
{"bond": "C-P", "radicals_formed": "C=CC(OC(=O)Cc1ccco1)[P]C + [CH3]", "bond_dissociation_enthalpy_ev": 3.305}
{"bond": "C-O", "radicals_formed": "C=C[CH]P(C)C + [O]C(=O)Cc1ccco1", "bond_dissociation_enthalpy_ev": 3.202}
{"bond": "C-P", "radicals_formed": "C=C[CH]OC(=O)Cc1ccco1 + C[P]C", "bond_dissociation_enthalpy_ev": 2.506}

### C=CC(OC(C)=O)C(=C)C

{"bond": "C-H", "radicals_formed": "[CH]=C(C)C(C=C)OC(C)=O + [H]", "bond_dissociation_enthalpy_ev": 4.862}
{"bond": "C-H", "radicals_formed": "[CH]=CC(OC(C)=O)C(=C)C + [H]", "bond_dissociation_enthalpy_ev": 4.850}
{"bond": "C-H", "radicals_formed": "C=[C]C(OC(C)=O)C(=C)C + [H]", "bond_dissociation_enthalpy_ev": 4.755}
{"bond": "C-C", "radicals_formed": "C=[C]C(C=C)OC(C)=O + [CH3]", "bond_dissociation_enthalpy_ev": 4.394}
{"bond": "C-O", "radicals_formed": "C=CC([O])C(=C)C + C[C]=O", "bond_dissociation_enthalpy_ev": 4.357}
{"bond": "C-H", "radicals_formed": "[CH2]C(=O)OC(C=C)C(=C)C + [H]", "bond_dissociation_enthalpy_ev": 4.266}
{"bond": "C-C", "radicals_formed": "C=CC(O[C]=O)C(=C)C + [CH3]", "bond_dissociation_enthalpy_ev": 4.062}
{"bond": "C-H", "radicals_formed": "[CH2]C(=C)C(C=C)OC(C)=O + [H]", "bond_dissociation_enthalpy_ev": 3.858}
{"bond": "C-C", "radicals_formed": "[CH]=C + C=C(C)[CH]OC(C)=O", "bond_dissociation_enthalpy_ev": 3.707}
{"bond": "C-C", "radicals_formed": "C=C[CH]OC(C)=O + C=[C]C", "bond_dissociation_enthalpy_ev": 3.561}
{"bond": "C-H", "radicals_formed": "C=C[C](OC(C)=O)C(=C)C + [H]", "bond_dissociation_enthalpy_ev": 3.358}
{"bond": "C-O", "radicals_formed": "C=C[CH]C(=C)C + CC([O])=O", "bond_dissociation_enthalpy_ev": 2.832}

### C=CC(OC(C)=O)C(=O)O

{"bond": "C-H", "radicals_formed": "[CH]=CC(OC(C)=O)C(=O)O + [H]", "bond_dissociation_enthalpy_ev": 4.867}
{"bond": "O-H", "radicals_formed": "C=CC(OC(C)=O)C([O])=O + [H]", "bond_dissociation_enthalpy_ev": 4.823}
{"bond": "C-H", "radicals_formed": "C=[C]C(OC(C)=O)C(=O)O + [H]", "bond_dissociation_enthalpy_ev": 4.807}
{"bond": "C-O", "radicals_formed": "C=CC([C]=O)OC(C)=O + [OH]", "bond_dissociation_enthalpy_ev": 4.723}
{"bond": "C-O", "radicals_formed": "C=CC([O])C(=O)O + C[C]=O", "bond_dissociation_enthalpy_ev": 4.363}
{"bond": "C-H", "radicals_formed": "[CH2]C(=O)OC(C=C)C(=O)O + [H]", "bond_dissociation_enthalpy_ev": 4.292}
{"bond": "C-C", "radicals_formed": "C=CC(O[C]=O)C(=O)O + [CH3]", "bond_dissociation_enthalpy_ev": 4.179}
{"bond": "C-C", "radicals_formed": "[CH]=C + CC(=O)O[CH]C(=O)O", "bond_dissociation_enthalpy_ev": 4.035}
{"bond": "C-H", "radicals_formed": "C=C[C](OC(C)=O)C(=O)O + [H]", "bond_dissociation_enthalpy_ev": 3.519}
{"bond": "C-C", "radicals_formed": "C=C[CH]OC(C)=O + O=[C]O", "bond_dissociation_enthalpy_ev": 3.205}
{"bond": "C-O", "radicals_formed": "C=C[CH]C(=O)O + CC([O])=O", "bond_dissociation_enthalpy_ev": 2.949}

### C=CC(OC(C)=O)C(C)(C)C

{"bond": "C-H", "radicals_formed": "[CH]=CC(OC(C)=O)C(C)(C)C + [H]", "bond_dissociation_enthalpy_ev": 4.835}
{"bond": "C-H", "radicals_formed": "C=[C]C(OC(C)=O)C(C)(C)C + [H]", "bond_dissociation_enthalpy_ev": 4.716}
{"bond": "C-H", "radicals_formed": "[CH2]C(C)(C)C(C=C)OC(C)=O + [H]", "bond_dissociation_enthalpy_ev": 4.437}
{"bond": "C-O", "radicals_formed": "C=CC([O])C(C)(C)C + C[C]=O", "bond_dissociation_enthalpy_ev": 4.350}
{"bond": "C-C", "radicals_formed": "[CH]=C + CC(=O)O[CH]C(C)(C)C", "bond_dissociation_enthalpy_ev": 4.289}
{"bond": "C-H", "radicals_formed": "[CH2]C(=O)OC(C=C)C(C)(C)C + [H]", "bond_dissociation_enthalpy_ev": 4.272}
{"bond": "C-C", "radicals_formed": "C=CC(O[C]=O)C(C)(C)C + [CH3]", "bond_dissociation_enthalpy_ev": 4.046}
{"bond": "C-C", "radicals_formed": "C=CC(OC(C)=O)[C](C)C + [CH3]", "bond_dissociation_enthalpy_ev": 3.784}
{"bond": "C-H", "radicals_formed": "C=C[C](OC(C)=O)C(C)(C)C + [H]", "bond_dissociation_enthalpy_ev": 3.729}
{"bond": "C-O", "radicals_formed": "C=C[CH]C(C)(C)C + CC([O])=O", "bond_dissociation_enthalpy_ev": 3.264}
{"bond": "C-C", "radicals_formed": "C=C[CH]OC(C)=O + C[C](C)C", "bond_dissociation_enthalpy_ev": 3.099}

### C=CC(OC(C)=O)C(C)=O

{"bond": "C-H", "radicals_formed": "[CH]=CC(OC(C)=O)C(C)=O + [H]", "bond_dissociation_enthalpy_ev": 4.835}
{"bond": "C-H", "radicals_formed": "C=[C]C(OC(C)=O)C(C)=O + [H]", "bond_dissociation_enthalpy_ev": 4.769}
{"bond": "C-H", "radicals_formed": "[CH2]C(=O)OC(C=C)C(C)=O + [H]", "bond_dissociation_enthalpy_ev": 4.281}
{"bond": "C-O", "radicals_formed": "C=CC([O])C(C)=O + C[C]=O", "bond_dissociation_enthalpy_ev": 4.276}
{"bond": "C-H", "radicals_formed": "[CH2]C(=O)C(C=C)OC(C)=O + [H]", "bond_dissociation_enthalpy_ev": 4.202}
{"bond": "C-C", "radicals_formed": "C=CC(O[C]=O)C(C)=O + [CH3]", "bond_dissociation_enthalpy_ev": 4.147}
{"bond": "C-C", "radicals_formed": "[CH]=C + CC(=O)[CH]OC(C)=O", "bond_dissociation_enthalpy_ev": 3.937}
{"bond": "C-C", "radicals_formed": "C=CC([C]=O)OC(C)=O + [CH3]", "bond_dissociation_enthalpy_ev": 3.731}
{"bond": "C-H", "radicals_formed": "C=C[C](OC(C)=O)C(C)=O + [H]", "bond_dissociation_enthalpy_ev": 3.493}
{"bond": "C-O", "radicals_formed": "C=C[CH]C(C)=O + CC([O])=O", "bond_dissociation_enthalpy_ev": 2.991}
{"bond": "C-C", "radicals_formed": "C=C[CH]OC(C)=O + C[C]=O", "bond_dissociation_enthalpy_ev": 2.888}

### C=CC(OC(C)=O)C1CC1

{"bond": "C-H", "radicals_formed": "[CH]=CC(OC(C)=O)C1CC1 + [H]", "bond_dissociation_enthalpy_ev": 4.839}
{"bond": "C-H", "radicals_formed": "C=[C]C(OC(C)=O)C1CC1 + [H]", "bond_dissociation_enthalpy_ev": 4.755}
{"bond": "C-H", "radicals_formed": "C=CC(OC(C)=O)C1[CH]C1 + [H]", "bond_dissociation_enthalpy_ev": 4.722}
{"bond": "C-H", "radicals_formed": "C=CC(OC(C)=O)[C]1CC1 + [H]", "bond_dissociation_enthalpy_ev": 4.678}
{"bond": "C-O", "radicals_formed": "C=CC([O])C1CC1 + C[C]=O", "bond_dissociation_enthalpy_ev": 4.364}
{"bond": "C-H", "radicals_formed": "[CH2]C(=O)OC(C=C)C1CC1 + [H]", "bond_dissociation_enthalpy_ev": 4.274}
{"bond": "C-C", "radicals_formed": "[CH]=C + CC(=O)O[CH]C1CC1", "bond_dissociation_enthalpy_ev": 4.227}
{"bond": "C-C", "radicals_formed": "C=CC(O[C]=O)C1CC1 + [CH3]", "bond_dissociation_enthalpy_ev": 4.056}
{"bond": "C-H", "radicals_formed": "C=C[C](OC(C)=O)C1CC1 + [H]", "bond_dissociation_enthalpy_ev": 3.682}
{"bond": "C-C", "radicals_formed": "C=C[CH]OC(C)=O + [CH]1CC1", "bond_dissociation_enthalpy_ev": 3.631}
{"bond": "C-O", "radicals_formed": "C=C[CH]C1CC1 + CC([O])=O", "bond_dissociation_enthalpy_ev": 3.197}

### C=CC(OC(C)=O)C1CO1

{"bond": "C-H", "radicals_formed": "[CH]=CC(OC(C)=O)C1CO1 + [H]", "bond_dissociation_enthalpy_ev": 4.852}
{"bond": "C-H", "radicals_formed": "C=[C]C(OC(C)=O)C1CO1 + [H]", "bond_dissociation_enthalpy_ev": 4.775}
{"bond": "C-H", "radicals_formed": "C=CC(OC(C)=O)C1[CH]O1 + [H]", "bond_dissociation_enthalpy_ev": 4.527}
{"bond": "C-H", "radicals_formed": "C=CC(OC(C)=O)[C]1CO1 + [H]", "bond_dissociation_enthalpy_ev": 4.523}
{"bond": "C-O", "radicals_formed": "C=CC([O])C1CO1 + C[C]=O", "bond_dissociation_enthalpy_ev": 4.372}
{"bond": "C-H", "radicals_formed": "[CH2]C(=O)OC(C=C)C1CO1 + [H]", "bond_dissociation_enthalpy_ev": 4.275}
{"bond": "C-C", "radicals_formed": "[CH]=C + CC(=O)O[CH]C1CO1", "bond_dissociation_enthalpy_ev": 4.215}
{"bond": "C-C", "radicals_formed": "C=CC(O[C]=O)C1CO1 + [CH3]", "bond_dissociation_enthalpy_ev": 4.103}
{"bond": "C-H", "radicals_formed": "C=C[C](OC(C)=O)C1CO1 + [H]", "bond_dissociation_enthalpy_ev": 3.663}
{"bond": "C-C", "radicals_formed": "C=C[CH]OC(C)=O + [CH]1CO1", "bond_dissociation_enthalpy_ev": 3.465}
{"bond": "C-O", "radicals_formed": "C=C[CH]C1CO1 + CC([O])=O", "bond_dissociation_enthalpy_ev": 3.170}